## Enthalpies of homolysis (computed, gas phase, 298.15 K, from a machine-learned potential, ±0.5 kcal/mol)

### C=CC1COC(C(F)(F)F)C1

bond	radicals formed	enthalpy of homolysis (kcal/mol)
C-C	[CH]=C (vinyl radical) + FC(F)(F)C1C[CH]CO1	99.5
C-C	C=CC1C[CH]OC1 + F[C](F)F	94.8
C-F	C=CC1COC([C](F)F)C1 + [F] (fluorine atom)	127.5
C-H	[CH]=CC1COC(C(F)(F)F)C1 + [H] (hydrogen atom)	112.0
C-H	C=[C]C1COC(C(F)(F)F)C1 + [H] (hydrogen atom)	108.8
C-H	C=C[C]1COC(C(F)(F)F)C1 + [H] (hydrogen atom)	84.0
C-H	C=CC1[CH]OC(C(F)(F)F)C1 + [H] (hydrogen atom)	95.6
C-H	C=CC1CO[C](C(F)(F)F)C1 + [H] (hydrogen atom)	94.7
C-H	C=CC1[CH]C(C(F)(F)F)OC1 + [H] (hydrogen atom)	100.2

### C#Cc1ccc2nc(Cl)[nH]c2c1

bond	radicals formed	enthalpy of homolysis (kcal/mol)
C-C	[C]#C + Clc1nc2cc[c]cc2[nH]1	140.2
C-Cl	C#Cc1ccc2n[c][nH]c2c1 + [Cl] (chlorine atom)	98.7
C-H	[C]#Cc1ccc2nc(Cl)[nH]c2c1 + [H] (hydrogen atom)	129.6
C-H	C#Cc1[c]cc2nc(Cl)[nH]c2c1 + [H] (hydrogen atom)	114.4
C-H	C#Cc1c[c]c2nc(Cl)[nH]c2c1 + [H] (hydrogen atom)	115.1
N-H	C#Cc1ccc2c(c1)[N]C(Cl)=N2 + [H] (hydrogen atom)	96.5
C-H	C#Cc1[c]c2[nH]c(Cl)nc2cc1 + [H] (hydrogen atom)	115.1

### CC(C)CNC(=O)CC(C)C

bond	radicals formed	enthalpy of homolysis (kcal/mol)
C-C	[CH3] (methyl radical) + C[CH]CNC(=O)CC(C)C	89.4
C-C	C[CH]C (isopropyl radical) + [CH2]NC(=O)CC(C)C	82.5
C-N	[CH2]C(C)C + CC(C)CC([NH])=O	97.2
C-N	CC(C)C[NH] + CC(C)C[C]=O	97.1
C-C	CC(C)CN[C]=O + [CH2]C(C)C	88.6
C-C	[CH2]C(=O)NCC(C)C + C[CH]C (isopropyl radical)	85.4
C-C	C[CH]CC(=O)NCC(C)C + [CH3] (methyl radical)	89.5
C-H	[CH2]C(C)CNC(=O)CC(C)C + [H] (hydrogen atom)	101.8
C-H	C[C](C)CNC(=O)CC(C)C + [H] (hydrogen atom)	97.6
C-H	CC(C)[CH]NC(=O)CC(C)C + [H] (hydrogen atom)	95.1
N-H	CC(C)C[N]C(=O)CC(C)C + [H] (hydrogen atom)	107.6
C-H	CC(C)[CH]C(=O)NCC(C)C + [H] (hydrogen atom)	95.1
C-H	C[C](C)CC(=O)NCC(C)C + [H] (hydrogen atom)	97.9
C-H	[CH2]C(C)CC(=O)NCC(C)C + [H] (hydrogen atom)	101.7